Conformers of O=C(S)C(=O)c1ccc(C(F)(F)F)cc1, calculated (isolated molecules, atoms numbered as in the SMILES, hydrogens last, ±0.004 eV)

conformer  shape                                                                       energy above the lowest (eV)
1          O1-C2-S3-H16 -175°; O1-C2-C4-O5 161°; C2-C4-C6-C7 160°; C8-C9-C10-F11 159°  0.000
2          O1-C2-S3-H16 3°; O1-C2-C4-O5 166°; C2-C4-C6-C7 -18°; C8-C9-C10-F11 -26°     0.003